**Reaction enthalpies from bond strengths (computed, gas phase, 298.15 K, bond dissociation enthalpies in kcal/mol, from a machine-learned potential, ±0.5 kcal/mol)**

CC(=O)NC1=CC(CCO)C1 + Cl (hydrogen chloride) → CCl (chloromethane) + O=CNC1=CC(CCO)C1; broken C-C in CC(=O)NC1=CC(CCO)C1 88.4, Cl-H in Cl (hydrogen chloride) 103.0; formed C-Cl in CCl (chloromethane) 83.6, C-H in O=CNC1=CC(CCO)C1 94.4; ΔH 191.4 - 178.0 = 13.4 kcal/mol

CC(=O)NC1C=CC1 + C (methane) → CC1C=CC1 + CC(N)=O (acetamide); broken C-N in CC(=O)NC1C=CC1 87.5, C-H in C (methane) 104.7; formed C-C in CC1C=CC1 80.9, N-H in CC(N)=O (acetamide) 111.6; ΔH 192.2 - 192.5 = -0.3 kcal/mol